# Reaction enthalpies from bond strengths (computed, isolated molecules, 298.15 K, bond dissociation enthalpies in kJ/mol, machine-learned potential, ±2 kJ/mol)

C=CCC(=O)OCF + OO -> O=C(O)OCF + C=CCO
Broken: C-C in C=CCC(=O)OCF 329.3, O-O in OO 209.5
Formed: C-O in O=C(O)OCF 468.0, C-O in C=CCO 331.2
ΔH = 538.8 - 799.2 = -260.4 kJ/mol

CC(=O)NCC(=O)CN + N -> NCN + CC(=O)NCC=O
Broken: C-C in CC(=O)NCC(=O)CN 332.8, N-H in N 448.6
Formed: C-N in NCN 342.5, C-H in CC(=O)NCC=O 382.5
ΔH = 781.4 - 725.0 = 56.4 kJ/mol

N#CC1=CCCS1(=O)=O + S -> O=S1(=O)CCC=C1S + C#N
Broken: C-C in N#CC1=CCCS1(=O)=O 556.4, S-H in S 380.5
Formed: C-S in O=S1(=O)CCC=C1S 391.1, C-H in C#N 528.3
ΔH = 936.9 - 919.4 = 17.5 kJ/mol